# Vibrations (calculated, isolated molecules, harmonic)

## CS(=O)(=O)/C(=N\c1ccccc1)c1ccccc1, C14H13NO2S

Harmonic vibrations (cm^-1): 40, 45, 52, 63, 88, 109, 156, 185, 215, 238, 245, 265, 283, 349, 379, 408, 414, 450, 487, 502, 527, 570, 597, 620, 629, 650, 674, 702, 706, 762, 772, 785, 836, 851, 857, 919, 939, 954, 973, 983, 986, 991, 1003, 1009, 1016, 1017, 1046, 1052, 1099, 1108, 1169, 1172, 1176, 1192, 1207, 1212, 1284, 1310, 1326, 1349, 1355, 1362, 1368, 1451, 1461, 1481, 1484, 1522, 1532, 1625, 1628, 1643, 1649, 1688, 3060, 3159, 3184, 3185, 3192, 3195, 3198, 3200, 3203, 3208, 3211, 3214, 3215
Zero-point energy: 151.1 kcal/mol
Entropy at 298.15 K (vibrations below 60 cm^-1 counted as 60): 532.4 J/(mol K)
Rotational constants (GHz): 0.775, 0.254, 0.216

## NC(=O)c1c(CSc2ccccn2)c[nH]c1C(=O)O, C12H11N3O3S

Harmonic vibrations (cm^-1): 22, 46, 62, 80, 108, 116, 129, 164, 202, 208, 247, 266, 280, 336, 366, 394, 403, 409, 438, 490, 516, 550, 597, 619, 635, 650, 675, 700, 731, 745, 748, 760, 767, 771, 788, 803, 812, 838, 890, 894, 948, 981, 1010, 1012, 1014, 1068, 1082, 1115, 1146, 1161, 1168, 1174, 1194, 1231, 1271, 1278, 1297, 1315, 1375, 1410, 1433, 1453, 1484, 1490, 1499, 1506, 1544, 1601, 1606, 1636, 1654, 1699, 1787, 3065, 3160, 3166, 3173, 3193, 3207, 3222, 3266, 3359, 3630, 3658
Zero-point energy: 141.5 kcal/mol
Entropy at 298.15 K (vibrations below 60 cm^-1 counted as 60): 538.4 J/(mol K)
Rotational constants (GHz): 0.576, 0.220, 0.208